Calculated forces (±0.2 kcal/mol/Å), one bond to hydrogen stretched or pressed. Atoms in the order of the SMILES, hydrogens last

| molecule | bond | relaxed length (Å) | length (Å) | force on H, away from its neighbour (kcal/mol/Å) | energy above the relaxed shape (kcal/mol) |
| --- | --- | --- | --- | --- | --- |
| C[SiH2]COC(C)=O | C1–H8 | 1.091 | 1.199 | -60.9 | 3.7 |
| CCC(C)=[N+]=[N-] | C1–H7 | 1.090 | 1.308 | -91.3 | 12.2 |
| CS/C=C(\C)C(N)=O | C1–H9 | 1.086 | 1.412 | -103.4 | 22.9 |
| C=C[C@H](OC/C=C\CC)c1ccco1 | C13–H30 | 1.074 | 1.395 | -116.5 | 25.1 |
| C#CC1=C[C@H]2C=CC[C@@H]1C2 | C4–H12 | 1.081 | 0.994 | 89.8 | 3.6 |
| OB(O)[C@@H]1CC[C@@H](C2CCC2)CC1 | C9–H23 | 1.092 | 1.310 | -88.7 | 11.9 |
| Nc1ccc(B(O)O)s1 | C3–H12 | 1.080 | 1.295 | -97.4 | 12.9 |